**Effects of one substituent (computed, gas phase, 298.15 K, from a machine-learned potential, ±0.5 kcal/mol)**

Bond dissociation enthalpy:

substituent: molecule, product, bond dissociation enthalpy (kcal/mol)
trifluoromethyl: Oc1cccc(C(F)(F)F)c1, Oc1[c]c(C(F)(F)F)ccc1 + [H], 114.9
acetoxy: CC(=O)Oc1cccc(O)c1, CC(=O)Oc1[c]c(O)ccc1 + [H], 113.4
methylsulfonyl: CS(=O)(=O)c1cccc(O)c1, CS(=O)(=O)c1[c]c(O)ccc1 + [H], 115.3
ethyl: CCc1cccc(O)c1, CCc1[c]c(O)ccc1 + [H], 113.2
2-hydroxyethyl: OCCc1cccc(O)c1, OCCc1[c]c(O)ccc1 + [H], 113.3
vinyl: C=Cc1cccc(O)c1, C=Cc1[c]c(O)ccc1 + [H], 112.9
isopropyl: CC(C)c1cccc(O)c1, CC(C)c1[c]c(O)ccc1 + [H], 112.7
H: phenol (Oc1ccccc1), Oc1[c]cccc1 + [H], 113.2
dimethylamino: CN(C)c1cccc(O)c1, CN(C)c1[c]c(O)ccc1 + [H], 112.4
methyl: Cc1cccc(O)c1, Cc1[c]c(O)ccc1 + [H], 113.1
amino: Nc1cccc(O)c1, Nc1[c]c(O)ccc1 + [H], 114.4
aminomethyl: NCc1cccc(O)c1, NCc1[c]c(O)ccc1 + [H], 113.6

Proton affinity:

substituent: molecule, product, proton affinity (kcal/mol)
amino: CC(=O)CC(=O)CC(N)=O, CC(=O)CC(=O)CC(N)=[OH+], 218.7
4-chlorophenyl: CC(=O)CC(=O)CC(=O)c1ccc(Cl)cc1, CC(=O)CC(=O)CC(=[OH+])c1ccc(Cl)cc1, 214.9
carboxy: CC(=O)CC(=O)CC(=O)C(=O)O, CC(=O)CC(=O)CC(=[OH+])C(=O)O, 192.5
phenyl: CC(=O)CC(=O)CC(=O)c1ccccc1, CC(=O)CC(=O)CC(=[OH+])c1ccccc1, 216.3
H: CC(=O)CC(=O)CC=O, CC(=O)CC(=O)CC=[OH+], 201.1
dihydroxyboryl: CC(=O)CC(=O)CC(=O)B(O)O, CC(=O)CC(=O)CC(=[OH+])B(O)O, 207.1